Conformers of O=C(O)C[C@H]1CC[C@@H]1CO (computed, isolated molecules, atoms numbered as in the SMILES, hydrogens last, machine-learned potential, ±0.4 kJ/mol)

conformer: shape, ΔE (kJ/mol)
- 1: O1-C2-O3-H11 0°; O1-C2-C4-C5 5°; C2-C4-C5-C6 71°; C7-C8-C9-O10 -171°; C8-C9-O10-H22 179°, 0.0
- 2: O1-C2-O3-H11 2°; O1-C2-C4-C5 138°; C2-C4-C5-C6 -170°; C7-C8-C9-O10 -62°; C8-C9-O10-H22 -72°, 0.2
- 3: O1-C2-O3-H11 0°; O1-C2-C4-C5 -7°; C2-C4-C5-C6 -179°; C7-C8-C9-O10 66°; C8-C9-O10-H22 -60°, 1.5
- 4: O1-C2-O3-H11 -1°; O1-C2-C4-C5 85°; C2-C4-C5-C6 -174°; C7-C8-C9-O10 -54°; C8-C9-O10-H22 -178°, 1.8
- 5: O1-C2-O3-H11 1°; O1-C2-C4-C5 84°; C2-C4-C5-C6 -66°; C7-C8-C9-O10 -165°; C8-C9-O10-H22 -45°, 2.2